## Geometry and vibrations (computed, gas phase, Å, at the energy minimum)

### Cc1ccc2cc(C#N)oc2c1, C10H7NO

Frequencies (harmonic, cm-1): 29, 80, 127, 162, 255, 288, 317, 405, 420, 428, 475, 551, 576, 607, 649, 652, 759, 769, 812, 844, 849, 878, 946, 970, 980, 1026, 1063, 1142, 1154, 1163, 1230, 1291, 1302, 1333, 1376, 1419, 1453, 1497, 1500, 1532, 1597, 1634, 1672, 2285, 3042, 3110, 3133, 3182, 3204, 3205, 3268
Zero-point energy: 89.6 kcal/mol
Entropy at 298.15 K (vibrations below 60 cm^-1 counted as 60): 408.0 J/(mol K)
Rotational constants (GHz): 3.186, 0.535, 0.460

19
Cc1ccc2cc(C#N)oc2c1 C10H7NO
C -1.717 0.648 2.628
C -1.066 0.305 1.317
C -1.837 -0.252 0.276
C -1.287 -0.615 -0.939
C 0.086 -0.416 -1.127
C 1.018 -0.640 -2.194
C 2.217 -0.214 -1.725
C 3.494 -0.194 -2.342
N 4.527 -0.189 -2.868
O 2.141 0.268 -0.445
C 0.832 0.140 -0.087
C 0.296 0.511 1.137
H -2.750 0.955 2.481
H -1.721 -0.216 3.293
H -1.187 1.454 3.131
H -2.896 -0.396 0.442
H -1.901 -1.037 -1.721
H 0.837 -1.055 -3.170
H 0.914 0.942 1.911

### O[C@H](CCl)[C@@H](O)Cc1ccc(C(F)(F)F)cc1, C11H12ClF3O2

Frequencies (harmonic, cm-1): 4, 27, 50, 67, 76, 107, 121, 142, 191, 235, 252, 273, 310, 360, 372, 388, 404, 413, 427, 428, 469, 490, 527, 572, 584, 605, 646, 671, 744, 766, 782, 818, 864, 868, 884, 910, 948, 983, 1001, 1039, 1044, 1078, 1090, 1107, 1126, 1147, 1179, 1181, 1206, 1207, 1226, 1231, 1256, 1265, 1290, 1335, 1345, 1356, 1358, 1380, 1390, 1419, 1446, 1452, 1483, 1486, 1559, 1626, 1668, 3001, 3061, 3072, 3098, 3125, 3177, 3179, 3190, 3209, 3211, 3783, 3787
Zero-point energy: 138.2 kcal/mol
Entropy at 298.15 K (vibrations below 60 cm^-1 counted as 60): 543.8 J/(mol K)
Rotational constants (GHz): 0.740, 0.178, 0.162

29
O[C@H](CCl)[C@@H](O)Cc1ccc(C(F)(F)F)cc1 C11H12ClF3O2
O 2.144 2.051 -0.331
C 1.094 1.978 0.614
C 0.975 3.264 1.404
Cl 0.604 4.623 0.299
C 1.404 0.819 1.558
O 0.350 0.674 2.495
C 1.703 -0.490 0.820
C 0.522 -0.995 0.039
C 0.321 -0.599 -1.286
C -0.796 -1.021 -1.993
C -1.734 -1.843 -1.376
C -2.923 -2.333 -2.146
F -3.276 -1.484 -3.117
F -2.683 -3.515 -2.731
F -3.991 -2.503 -1.357
C -1.549 -2.253 -0.062
C -0.424 -1.831 0.637
H 2.039 2.879 -0.812
H 0.139 1.782 0.112
H 0.175 3.205 2.134
H 1.917 3.504 1.890
H 2.286 1.083 2.144
H -0.396 0.270 2.040
H 2.550 -0.323 0.158
H 1.992 -1.225 1.571
H 1.048 0.049 -1.756
H -0.944 -0.706 -3.016
H -2.277 -2.896 0.411
H -0.272 -2.163 1.656

### CC#C[C@@H]1NC(=O)[C@@H]1Br, C6H6BrNO

Frequencies (harmonic, cm-1): 15, 37, 60, 136, 144, 194, 305, 322, 364, 448, 470, 516, 624, 696, 781, 858, 913, 988, 1022, 1055, 1058, 1157, 1177, 1197, 1226, 1273, 1372, 1389, 1419, 1490, 1491, 1873, 2322, 3052, 3069, 3129, 3130, 3148, 3629
Zero-point energy: 68.0 kcal/mol
Entropy at 298.15 K (vibrations below 60 cm^-1 counted as 60): 422.9 J/(mol K)
Rotational constants (GHz): 1.366, 0.882, 0.591

15
CC#C[C@@H]1NC(=O)[C@@H]1Br C6H6BrNO
C 0.362 -2.914 -1.156
C 0.473 -1.560 -0.627
C 0.540 -0.436 -0.196
C 0.623 0.919 0.319
N 0.078 1.120 1.666
C -0.933 1.968 1.306
O -1.815 2.506 1.910
C -0.451 1.954 -0.158
Br -1.755 1.380 -1.430
H 1.250 -3.180 -1.725
H 0.245 -3.633 -0.347
H -0.504 -2.994 -1.811
H 1.636 1.307 0.214
H 0.288 0.669 2.540
H -0.039 2.895 -0.505